# Enthalpies of isomers (computed, gas phase, 298.15 K, from a machine-learned potential, ±0.014 eV)

## C15H18N2OS2

| isomer | ΔH relative to the lowest isomer listed (eV) |
| --- | --- |
| c1ncc2nscc2c1O[C@@H]1CC[C@H]2CCCC[C@@H]2S1 | 0.000 |
| c1ncc2nscc2c1O[C@@H]1CC[C@@H]2CCCC[C@H]2S1 | 0.137 |
| c1ncc2nscc2c1O[C@@H]1CC[C@@H]2CCCC[C@@H]2S1 | 0.137 |
| c1ncc2nscc2c1O[C@@H]1CC[C@H]2CCCC[C@H]2S1 | 0.143 |

## C4H3NO2S

| isomer | ΔH relative to the lowest isomer listed (eV) |
| --- | --- |
| O=C(O)c1cscn1 | 0.000 |
| O=Cc1csc(O)n1 | 0.725 |
| O=Cc1nc(O)cs1 | 0.753 |

## C11H14N2O2

| isomer | ΔH relative to the lowest isomer listed (eV) |
| --- | --- |
| CN(C)c1cccc(/C=C/C[N+](=O)[O-])c1 | 0.000 |
| CN(C)c1cccc(/C=C\C[N+](=O)[O-])c1 | 0.014 |

## C4H8O2S

| isomer | ΔH relative to the lowest isomer listed (eV) |
| --- | --- |
| CSCOC(C)=O | 0.000 |
| OCC[C@@H]1O[C@H]1S | 1.569 |
| C[C@@H]1O[C@H]1[S@@](C)=O | 2.103 |
| CSC1COOC1 | 3.242 |